Geometry and vibrations (calculated, gas phase, Å, at the energy minimum)

C=CC/C=C/C, C6H10

Vibrational wavenumbers, cm⁻¹: 72, 86, 175, 211, 275, 370, 391, 506, 661, 780, 885, 934, 941, 955, 994, 1021, 1069, 1081, 1105, 1171, 1249, 1300, 1321, 1331, 1355, 1419, 1456, 1482, 1490, 1502, 1690, 1726, 3026, 3033, 3072, 3094, 3117, 3134, 3141, 3141, 3153, 3236
Zero-point energy: 371.7 kJ/mol
Entropy at 298.15 K (vibrations below 60 cm^-1 counted as 60): 353.0 J/(mol K)
Rotational constants (GHz): 13.820, 1.360, 1.328

16
C6H10
C -1.344 -0.840 2.647
C -1.265 -0.173 1.496
C -0.045 0.563 1.026
C 0.509 -0.032 -0.236
C 0.585 0.606 -1.404
C 1.125 0.005 -2.662
H -2.242 -1.367 2.934
H -0.506 -0.872 3.331
H -2.116 -0.164 0.824
H 0.710 0.535 1.816
H -0.291 1.612 0.844
H 0.846 -1.062 -0.174
H 0.239 1.634 -1.459
H 1.444 -1.022 -2.496
H 1.978 0.573 -3.034
H 0.372 0.005 -3.452

C=C(CO/C=C/Oc1ccccc1)SC, C12H14O2S

Vibrational wavenumbers, cm⁻¹: 22, 36, 40, 57, 67, 99, 172, 181, 207, 223, 262, 266, 321, 362, 367, 421, 424, 468, 486, 514, 594, 618, 655, 705, 714, 728, 759, 768, 806, 837, 846, 909, 930, 938, 944, 973, 982, 988, 997, 999, 1016, 1043, 1048, 1100, 1158, 1171, 1175, 1190, 1224, 1270, 1304, 1322, 1334, 1342, 1356, 1357, 1402, 1422, 1478, 1490, 1492, 1497, 1529, 1638, 1650, 1670, 1726, 3034, 3046, 3103, 3138, 3145, 3152, 3183, 3190, 3196, 3201, 3206, 3213, 3222, 3251
Zero-point energy: 612.3 kJ/mol
Entropy at 298.15 K (vibrations below 60 cm^-1 counted as 60): 522.5 J/(mol K)
Rotational constants (GHz): 0.865, 0.290, 0.246

29
C12H14O2S
C -1.199 1.358 -2.375
C -0.194 0.591 -2.796
C -0.321 -0.894 -3.028
O -1.494 -1.462 -2.478
C -1.498 -1.659 -1.133
C -0.518 -1.364 -0.280
O -0.650 -1.726 1.043
C -0.385 -0.741 1.959
C -0.324 0.609 1.631
C -0.056 1.539 2.634
C 0.140 1.132 3.946
C 0.065 -0.224 4.260
C -0.194 -1.162 3.273
S 1.346 1.309 -3.288
C 2.454 0.643 -2.023
H -2.164 0.923 -2.154
H -1.067 2.423 -2.257
H 0.560 -1.420 -2.650
H -0.378 -1.076 -4.101
H -2.413 -2.119 -0.792
H 0.409 -0.875 -0.544
H -0.503 0.935 0.616
H -0.010 2.589 2.380
H 0.344 1.860 4.718
H 0.211 -0.552 5.280
H -0.253 -2.217 3.496
H 3.436 1.059 -2.235
H 2.138 0.963 -1.033
H 2.520 -0.441 -2.069

C=C(CO/C=C\Oc1ccccc1)SC, C12H14O2S

Vibrational wavenumbers, cm⁻¹: 22, 31, 49, 64, 79, 87, 166, 180, 181, 215, 258, 290, 302, 360, 404, 420, 451, 473, 493, 515, 606, 622, 704, 710, 727, 747, 765, 770, 781, 841, 874, 901, 915, 924, 936, 950, 977, 982, 994, 1000, 1017, 1041, 1052, 1061, 1096, 1165, 1172, 1184, 1201, 1263, 1308, 1323, 1348, 1355, 1357, 1398, 1424, 1427, 1474, 1486, 1491, 1493, 1530, 1640, 1648, 1672, 1737, 3051, 3073, 3122, 3145, 3151, 3153, 3184, 3185, 3192, 3202, 3207, 3213, 3216, 3251
Zero-point energy: 612.9 kJ/mol
Entropy at 298.15 K (vibrations below 60 cm^-1 counted as 60): 519.7 J/(mol K)
Rotational constants (GHz): 0.758, 0.409, 0.325

29
C12H14O2S
C -2.492 -0.932 1.028
C -2.046 0.283 1.344
C -1.143 0.571 2.512
O -0.703 -0.600 3.190
C 0.257 -1.372 2.630
C 1.062 -1.180 1.583
O 1.138 -0.023 0.840
C 1.275 -0.189 -0.517
C 0.710 -1.260 -1.197
C 0.846 -1.329 -2.581
C 1.528 -0.338 -3.276
C 2.085 0.731 -2.579
C 1.965 0.808 -1.199
S -2.647 1.712 0.490
C -1.165 2.247 -0.397
H -3.160 -1.071 0.191
H -2.203 -1.795 1.612
H -1.707 1.131 3.257
H -0.294 1.176 2.199
H 0.378 -2.295 3.178
H 1.763 -1.958 1.315
H 0.156 -2.012 -0.654
H 0.406 -2.159 -3.115
H 1.625 -0.397 -4.351
H 2.621 1.505 -3.110
H 2.395 1.626 -0.638
H -0.340 2.444 0.281
H -1.437 3.171 -0.902
H -0.872 1.504 -1.134

ON([C@@H]1CO[C@@H](Nc2ccccc2)SC1)[C@H](CF)c1cnccn1, C16H19FN4O2S

Vibrational wavenumbers, cm⁻¹: 16, 22, 28, 42, 56, 72, 88, 109, 126, 132, 138, 180, 208, 234, 243, 263, 279, 295, 329, 332, 341, 375, 390, 407, 414, 414, 442, 459, 482, 514, 564, 585, 609, 620, 629, 655, 665, 702, 762, 763, 783, 787, 807, 822, 835, 846, 869, 874, 898, 902, 912, 946, 966, 975, 988, 993, 996, 1009, 1014, 1035, 1036, 1050, 1070, 1072, 1099, 1104, 1120, 1144, 1151, 1168, 1171, 1186, 1196, 1202, 1213, 1244, 1247, 1278, 1283, 1292, 1304, 1332, 1337, 1349, 1362, 1363, 1370, 1377, 1388, 1408, 1414, 1427, 1435, 1466, 1478, 1502, 1504, 1510, 1524, 1542, 1580, 1622, 1638, 1656, 3004, 3053, 3063, 3065, 3079, 3093, 3129, 3131, 3161, 3170, 3179, 3184, 3193, 3196, 3208, 3215, 3228, 3617, 3813
Zero-point energy: 904.6 kJ/mol
Entropy at 298.15 K (vibrations below 60 cm^-1 counted as 60): 641.0 J/(mol K)
Rotational constants (GHz): 0.510, 0.094, 0.088

43
C16H19FN4O2S
O 1.359 -1.402 2.022
N 0.215 -1.743 1.210
C 0.326 -0.827 0.065
C 0.062 0.604 0.551
O -1.289 0.978 0.332
C -1.558 1.368 -0.997
N -1.041 2.626 -1.402
C -1.482 3.831 -0.850
C -0.918 5.025 -1.311
C -1.352 6.245 -0.818
C -2.365 6.301 0.136
C -2.923 5.117 0.597
C -2.484 3.884 0.122
S -0.891 0.150 -2.189
C -0.685 -1.204 -1.014
C 0.343 -3.165 0.850
C -0.048 -4.031 2.030
F 0.796 -3.859 3.123
C 1.649 -3.538 0.187
C 2.849 -3.710 0.886
N 3.987 -4.031 0.273
C 3.926 -4.172 -1.051
C 2.742 -3.997 -1.754
N 1.600 -3.683 -1.142
H 1.046 -1.557 2.918
H 1.337 -0.882 -0.355
H 0.733 1.305 0.051
H 0.233 0.671 1.620
H -2.645 1.388 -1.053
H -0.113 2.620 -1.787
H -0.145 4.987 -2.068
H -0.901 7.156 -1.187
H -2.707 7.253 0.514
H -3.701 5.142 1.347
H -2.896 2.974 0.530
H -1.650 -1.439 -0.566
H -0.341 -2.054 -1.600
H -0.436 -3.357 0.109
H -0.013 -5.084 1.754
H -1.051 -3.759 2.354
H 2.882 -3.586 1.957
H 4.842 -4.432 -1.563
H 2.708 -4.115 -2.829